Calculated positions (nm) and forces (kJ/mol/nm, ±9), one bond to hydrogen stretched or pressed. Atoms in the order of the SMILES, hydrogens last

molecule,bond,relaxed length (nm),length (nm),"force on H, away from its neighbour (kJ/mol/nm)",energy above the relaxed shape (kJ/mol)
COc1ccc(CC=C=Cc2ccncc2)cc1,C15–H30,0.1083,0.0996,3706,14.7
Oc1ccc(CCl)cc1,C9–H16,0.1079,0.1296,-4085,53.8
COCN(C=O)CS,C1–H10,0.1085,0.0998,3703,14.9
COC[C@H]1C=CCC1,C8–H19,0.1093,0.1005,3553,14.4
C#CC[C@H]1C(=O)NC(=O)[C@@H]1C(F)(F)F,C1–H15,0.1062,0.1169,-3060,18.0
C/N=C(\CCOC)c1ccc(C(F)(F)F)cc1,C7–H26,0.1093,0.1312,-3637,49.0
CC(=O)N/C=[O+]\[O-],C5–H12,0.1078,0.1402,-4832,104.9
CSCC(=O)C#N,C3–H12,0.1089,0.0957,6227,35.8

**COc1ccc(CC=C=Cc2ccncc2)cc1**

Positions:
C1 -0.1721 -0.2354 -0.2886
O2 -0.2116 -0.2507 -0.1537
C3 -0.1189 -0.2204 -0.0589
C4 -0.1615 -0.2315 0.0735
C5 -0.0745 -0.2017 0.1770
C6 0.0565 -0.1608 0.1516
C7 0.1476 -0.1182 0.2632
C8 0.1440 0.0315 0.2864
C9 0.0628 0.1112 0.2223
C10 -0.0199 0.1848 0.1515
C11 0.0121 0.2398 0.0192
C12 -0.0851 0.3081 -0.0534
C13 -0.0542 0.3567 -0.1799
N14 0.0650 0.3424 -0.2380
C15 0.1581 0.2769 -0.1674
C16 0.1372 0.2246 -0.0408
C17 0.0975 -0.1511 0.0193
C18 0.0115 -0.1805 -0.0863
H19 -0.1432 -0.1323 -0.3097
H20 -0.2586 -0.2620 -0.3483
H21 -0.0892 -0.3020 -0.3134
H22 -0.2630 -0.2631 0.0928
H23 -0.1090 -0.2094 0.2793
H24 0.2506 -0.1469 0.2411
H25 0.1205 -0.1690 0.3560
H26 0.2124 0.0727 0.3598
H27 -0.1193 0.2044 0.1901
H28 -0.1841 0.3230 -0.0124
H29 -0.1290 0.4096 -0.2375
H30 0.2469 0.2670 -0.2114
H31 0.2168 0.1727 0.0108
H32 0.1986 -0.1191 -0.0029
H33 0.0471 -0.1713 -0.1877

Forces:
C1 -2 -36 7
O2 -3 3 -15
C3 -11 -4 0
C4 13 -2 21
C5 -24 -2 -7
C6 14 5 20
C7 -9 -13 -10
C8 1 -4 15
C9 -14 26 -14
C10 10 -17 14
C11 -10 -7 -5
C12 -6 13 -6
C13 20 -18 11
N14 -102 35 -12
C15 -3127 322 1625
C16 -64 14 36
C17 2 -12 -10
C18 16 15 -1
H19 1 20 -5
H20 1 7 0
H21 -4 1 1
H22 0 -1 -1
H23 0 -2 1
H24 6 0 -2
H25 -2 1 3
H26 6 3 -1
H27 -1 2 2
H28 9 -2 -3
H29 -21 15 -7
H30 3301 -367 -1645
H31 -4 -1 -2
H32 3 6 -3
H33 -3 1 -4

**Oc1ccc(CCl)cc1**

Positions:
O1 -0.0313 -0.2813 0.1492
C2 -0.0198 -0.1607 0.0868
C3 -0.1229 -0.1056 0.0114
C4 -0.1050 0.0179 -0.0495
C5 0.0147 0.0875 -0.0360
C6 0.0339 0.2193 -0.1031
Cl7 0.0943 0.1999 -0.2718
C8 0.1170 0.0307 0.0400
C9 0.1005 -0.0924 0.1015
H10 -0.1179 -0.3181 0.1307
H11 -0.2166 -0.1588 0.0005
H12 -0.1852 0.0602 -0.1087
H13 0.1077 0.2802 -0.0519
H14 -0.0592 0.2745 -0.1113
H15 0.2107 0.0836 0.0511
H16 0.1948 -0.1456 0.1727

Forces:
O1 0 11 -6
C2 148 -184 175
C3 34 61 -24
C4 -21 31 -19
C5 -64 -48 -11
C6 26 8 23
Cl7 6 -3 -7
C8 181 -35 114
C9 2693 -1457 1991
H10 -22 -8 -5
H11 4 -14 6
H12 20 -13 16
H13 -6 -2 -5
H14 -7 -3 1
H15 0 8 -10
H16 -2992 1648 -2240

**COCN(C=O)CS**

Positions:
C1 -0.0919 -0.1407 -0.1729
O2 0.0406 -0.1335 -0.1237
C3 0.0457 -0.1046 0.0132
N4 0.0049 0.0300 0.0432
C5 -0.0982 0.0569 0.1278
O6 -0.1256 0.1676 0.1691
C7 0.0910 0.1383 0.0026
S8 0.2232 0.1750 0.1218
H9 -0.1483 -0.2184 -0.1204
H10 -0.0856 -0.1640 -0.2697
H11 -0.1439 -0.0453 -0.1619
H12 0.1495 -0.1188 0.0429
H13 -0.0184 -0.1725 0.0703
H14 -0.1553 -0.0329 0.1551
H15 0.0307 0.2273 -0.0121
H16 0.1397 0.1110 -0.0905
H17 0.1411 0.2270 0.2138

Forces:
C1 -281 825 3411
O2 21 18 106
C3 23 -28 -28
N4 -7 -15 2
C5 6 15 3
O6 3 -1 -6
C7 -16 26 -1
S8 3 6 2
H9 -6 31 50
H10 244 -865 -3592
H11 -4 -1 59
H12 2 5 2
H13 7 8 -6
H14 -9 -9 0
H15 7 -11 7
H16 6 -2 -4
H17 0 -6 -2

**COC[C@H]1C=CCC1**

Positions:
C1 0.2173 0.0350 -0.2463
O2 0.1708 -0.0187 -0.1249
C3 0.0317 -0.0005 -0.1098
C4 -0.0107 -0.0555 0.0245
C5 0.0450 0.0211 0.1417
C6 -0.0477 0.0437 0.2348
C7 -0.1810 -0.0154 0.1966
C8 -0.1628 -0.0453 0.0467
H9 0.1670 -0.0112 -0.3319
H10 0.2010 0.1432 -0.2505
H11 0.3238 0.0146 -0.2524
H12 -0.0218 -0.0517 -0.1909
H13 0.0068 0.1064 -0.1157
H14 0.0228 -0.1596 0.0293
H15 0.1489 0.0498 0.1478
H16 -0.0302 0.0942 0.3288
H17 -0.1997 -0.1067 0.2538
H18 -0.2646 0.0518 0.2158
H19 -0.1978 0.0324 -0.0066
H20 -0.2161 -0.1343 0.0141

Forces:
C1 -20 15 -24
O2 -4 -5 22
C3 -5 3 -18
C4 31 -73 41
C5 33 0 -19
C6 -38 10 35
C7 38 -62 35
C8 1160 -2590 1756
H9 6 3 6
H10 -1 -14 -2
H11 12 2 4
H12 -2 -6 -2
H13 2 14 -1
H14 19 9 4
H15 0 -6 0
H16 1 -11 -11
H17 -2 14 12
H18 -11 15 -7
H19 -1237 2758 -1868
H20 20 -73 37

**C#CC[C@H]1C(=O)NC(=O)[C@@H]1C(F)(F)F**

Positions:
C1 0.2778 0.0322 0.1403
C2 0.1925 0.0952 0.0831
C3 0.0850 0.1648 0.0127
C4 -0.0123 0.0665 -0.0526
C5 0.0559 -0.0125 -0.1633
O6 0.1239 0.0319 -0.2520
N7 0.0247 -0.1458 -0.1449
C8 -0.0502 -0.1732 -0.0321
O9 -0.0889 -0.2816 0.0018
C10 -0.0702 -0.0402 0.0408
C11 -0.2151 -0.0157 0.0751
F12 -0.2299 0.1074 0.1264
F13 -0.2929 -0.0224 -0.0337
F14 -0.2616 -0.1023 0.1641
H15 0.3622 -0.0264 0.1960
H16 0.1272 0.2283 -0.0653
H17 0.0307 0.2288 0.0822
H18 -0.0924 0.1234 -0.1002
H19 0.0559 -0.2183 -0.2076
H20 -0.0146 -0.0454 0.1345

Forces:
C1 2282 -1597 1515
C2 -75 60 -59
C3 6 17 9
C4 13 -4 4
C5 11 28 -20
O6 -10 -12 15
N7 -1 -22 -4
C8 -20 -48 20
O9 19 37 -15
C10 -7 18 -12
C11 -20 13 -16
F12 3 -3 5
F13 15 -6 11
F14 2 -7 1
H15 -2207 1536 -1461
H16 -4 -10 8
H17 0 -5 -9
H18 -8 2 -2
H19 -3 4 6
H20 5 -6 3

**C/N=C(\CCOC)c1ccc(C(F)(F)F)cc1**

Positions:
C1 -0.0261 0.3002 -0.1920
N2 -0.0515 0.2207 -0.0729
C3 0.0285 0.1262 -0.0420
C4 0.1524 0.0878 -0.1194
C5 0.1317 -0.0394 -0.1997
O6 0.0316 -0.0147 -0.2958
C7 0.0023 -0.1304 -0.3708
C8 -0.0061 0.0457 0.0789
C9 0.0850 -0.0405 0.1399
C10 0.0499 -0.1129 0.2535
C11 -0.0775 -0.1001 0.3066
C12 -0.1177 -0.1814 0.4259
F13 -0.0129 -0.2139 0.5022
F14 -0.2050 -0.1162 0.5036
F15 -0.1767 -0.2965 0.3898
C16 -0.1701 -0.0151 0.2464
C17 -0.1344 0.0569 0.1338
H18 0.0656 0.3586 -0.1819
H19 -0.0179 0.2374 -0.2809
H20 -0.1087 0.3696 -0.2053
H21 0.1803 0.1677 -0.1877
H22 0.2363 0.0732 -0.0513
H23 0.2252 -0.0684 -0.2492
H24 0.1011 -0.1221 -0.1343
H25 0.0908 -0.1659 -0.4245
H26 -0.0418 -0.2268 -0.2935
H27 -0.0748 -0.1038 -0.4425
H28 0.1850 -0.0517 0.1008
H29 0.1219 -0.1783 0.3005
H30 -0.2693 -0.0054 0.2881
H31 -0.2046 0.1238 0.0863

Forces:
C1 -23 -24 -39
N2 9 5 11
C3 -5 -19 14
C4 -3 43 -34
C5 77 -13 48
O6 -123 -404 -113
C7 -989 -1999 1977
C8 -28 24 2
C9 -15 -20 17
C10 38 2 -12
C11 -23 22 -9
C12 -7 -6 0
F13 0 -6 2
F14 5 -6 -5
F15 5 12 4
C16 -4 -8 4
C17 7 -16 14
H18 19 12 0
H19 -2 23 26
H20 7 -7 0
H21 3 -4 18
H22 -5 -2 -8
H23 -19 3 12
H24 -22 9 -38
H25 -54 -155 168
H26 1231 2644 -2173
H27 -93 -117 133
H28 18 -4 -2
H29 -4 1 -5
H30 9 -1 -2
H31 -8 10 -11

**CC(=O)N/C=[O+]\[O-]**

Positions:
C1 0.1196 -0.0846 0.1240
C2 -0.0182 -0.0461 0.0800
O3 -0.1203 -0.0731 0.1379
N4 -0.0209 0.0265 -0.0403
C5 -0.1330 0.0692 -0.0969
O6 -0.1252 0.1342 -0.2052
O7 0.0086 0.1505 -0.2488
H8 0.1141 -0.1304 0.2221
H9 0.1843 0.0028 0.1268
H10 0.1620 -0.1553 0.0527
H11 0.0592 0.0555 -0.0981
H12 -0.2596 0.0454 -0.0416

Forces:
C1 3 -22 -19
C2 -38 -16 22
O3 39 -25 49
N4 -266 -86 173
C5 -3935 -547 1397
O6 -388 -156 301
O7 195 8 -35
H8 -3 -4 2
H9 8 17 3
H10 -8 12 8
H11 -3 34 -54
H12 4395 786 -1849

**CSCC(=O)C#N**

Positions:
C1 -0.0441 -0.1720 0.0710
S2 0.1112 -0.0978 0.0181
C3 0.0470 0.0201 -0.1032
C4 -0.0294 0.1243 -0.0272
O5 -0.1495 0.1263 -0.0166
C6 0.0534 0.2244 0.0434
N7 0.1185 0.3058 0.0935
H8 -0.0930 -0.2221 -0.0123
H9 -0.0181 -0.2454 0.1469
H10 -0.1109 -0.0980 0.1143
H11 -0.0187 -0.0289 -0.1747
H12 0.1231 0.0580 -0.1471

Forces:
C1 17 -49 2
S2 -42 -25 37
C3 -4787 -2328 2725
C4 -14 -93 -7
O5 -78 32 33
C6 -23 -29 -26
N7 32 36 22
H8 12 11 18
H9 -12 6 -11
H10 -11 14 2
H11 -57 -19 59
H12 4965 2446 -2854